# Reaction thermochemistry, computed (isolated molecules, 298.15 K, machine-learned potential, ±0.03 eV)

reaction: type | ΔH (eV) | ΔG (eV) | log10 K
- CP(C)PCCC#N + methane, C → acetonitrile, CC#N + CCPP(C)C: exchange of groups with methane | 0.095 | 0.023 | -0.4
- CP(C)PCCC#N + methane, C → CCC#N + CPP(C)C: exchange of groups with methane | 0.079 | -0.033 | 0.6
- CP(C)PCS(C)(=O)=O + chlorine, ClCl → CP(C)PC(Cl)S(C)(=O)=O + hydrogen chloride, Cl: chlorination of a saturated carbon | -1.031 | -1.017 | 17.2
- CP(C)PCS(C)(=O)=O + chlorine, ClCl → CP(C)PCS(=O)(=O)CCl + hydrogen chloride, Cl: chlorination of a saturated carbon | -1.010 | -0.977 | 16.5